**Proton affinities, computed (isolated molecules, 298.15 K, ±3 kJ/mol)**

**CC(=O)Nc1ccc2cccc(C=O)c2c1**

| ion formed | atom | proton affinity (kJ/mol) |
| --- | --- | --- |
| CC(=[OH+])Nc1ccc2cccc(C=O)c2c1 | O | 905 |
| CC(=O)Nc1ccc2cccc(C=[OH+])c2c1 | O | 886 |

**CC(=O)Nc1ccc2cccc(CN)c2c1**

| ion formed | atom | proton affinity (kJ/mol) |
| --- | --- | --- |
| CC(=O)Nc1ccc2cccc(C[NH3+])c2c1 | N | 983 |
| CC(=[OH+])Nc1ccc2cccc(CN)c2c1 | O | 938 |

**CC(=O)Nc1ccc2cccc(Cl)c2c1**

| ion formed | atom | proton affinity (kJ/mol) |
| --- | --- | --- |
| CC(=[OH+])Nc1ccc2cccc(Cl)c2c1 | O | 888 |

**CC(=O)Nc1ccc2cccc(NC(C)=O)c2c1**

| ion formed | atom | proton affinity (kJ/mol) |
| --- | --- | --- |
| CC(=O)Nc1ccc2cccc(NC(C)=[OH+])c2c1 | O | 935 |
| CC(=O)Nc1cccc2ccc(NC(C)=[OH+])cc12 | O | 917 |

**CC(=O)Nc1ccc2cccc(O)c2c1**

| ion formed | atom | proton affinity (kJ/mol) |
| --- | --- | --- |
| CC(=[OH+])Nc1ccc2cccc(O)c2c1 | O | 915 |
| CC(=O)Nc1ccc2cccc([OH2+])c2c1 | O | 783 |

**CC(=O)Nc1ccc2cccc(S(C)(=O)=O)c2c1**

| ion formed | atom | proton affinity (kJ/mol) |
| --- | --- | --- |
| CC(=[OH+])Nc1ccc2cccc(S(C)(=O)=O)c2c1 | O | 905 |
| CC(=O)Nc1ccc2cccc(S(C)(=O)=[OH+])c2c1 | O | 883 |

**CC(=O)Nc1cccc2ccc(Br)cc12**

| ion formed | atom | proton affinity (kJ/mol) |
| --- | --- | --- |
| CC(=[OH+])Nc1cccc2ccc(Br)cc12 | O | 903 |

**CC(=O)Nc1cccc2ccc(C#N)cc12**

| ion formed | atom | proton affinity (kJ/mol) |
| --- | --- | --- |
| CC(=[OH+])Nc1cccc2ccc(C#N)cc12 | O | 885 |
| CC(=O)Nc1cccc2ccc(C#[NH+])cc12 | N | 840 |